## Computed acidities (gas phase, 298.15 K, ±2 kJ/mol)

### O=[N+]([O-])c1ccc2nc(S)[nH]c2c1

ion formed                          atom  deprotonation enthalpy (kJ/mol)
O=[N+]([O-])c1ccc2nc([S-])[nH]c2c1  S     1317.4
O=[N+]([O-])c1ccc2nc(S)[n-]c2c1     N     1343.4

### O=[N+]([O-])c1ccc2nc[nH]c2c1

ion formed                    atom  deprotonation enthalpy (kJ/mol)
O=[N+]([O-])c1ccc2nc[n-]c2c1  N     1364.8

### O=[N+]([O-])c1nc2ccc(-c3ccccc3)cc2[nH]1

ion formed                               atom  deprotonation enthalpy (kJ/mol)
O=[N+]([O-])c1nc2ccc(-c3ccccc3)cc2[n-]1  N     1349.7

### O=[N+]([O-])c1nc2ccc(Br)cc2[nH]1

ion formed                        atom  deprotonation enthalpy (kJ/mol)
O=[N+]([O-])c1nc2ccc(Br)cc2[n-]1  N     1334.9

### O=[N+]([O-])c1nc2ccc(C(F)(F)F)cc2[nH]1

ion formed                              atom  deprotonation enthalpy (kJ/mol)
O=[N+]([O-])c1nc2ccc(C(F)(F)F)cc2[n-]1  N     1323.0

### O=[N+]([O-])c1nc2ccc(F)cc2[nH]1

ion formed                       atom  deprotonation enthalpy (kJ/mol)
O=[N+]([O-])c1nc2ccc(F)cc2[n-]1  N     1344.4

### O=[N+]([O-])c1nc2ccc(O)cc2[nH]1

ion formed                          atom  deprotonation enthalpy (kJ/mol)
O=[N+]([O-])c1nc2ccc(O)cc2[n-]1     N     1359.5
O=[N+]([O-])c1nc2ccc([O-])cc2[nH]1  O     1379.9

### O=[N+]([O-])c1nc2ccccc2[nH]1

ion formed                    atom  deprotonation enthalpy (kJ/mol)
O=[N+]([O-])c1nc2ccccc2[n-]1  N     1358.8

### OCc1ccc2nc(-c3ccccc3)[nH]c2c1

ion formed                        atom  deprotonation enthalpy (kJ/mol)
OCc1ccc2nc(-c3ccccc3)[n-]c2c1     N     1388.3
[O-]Cc1ccc2nc(-c3ccccc3)[nH]c2c1  O     1530.5

### OCc1ccc2nc(C(F)(F)F)[nH]c2c1

ion formed                       atom  deprotonation enthalpy (kJ/mol)
OCc1ccc2nc(C(F)(F)F)[n-]c2c1     N     1361.6
[O-]Cc1ccc2nc(C(F)(F)F)[nH]c2c1  O     1512.0

### OCc1ccc2nc(C3CC3)[nH]c2c1

ion formed                    atom  deprotonation enthalpy (kJ/mol)
OCc1ccc2nc(C3CC3)[n-]c2c1     N     1409.4
[O-]Cc1ccc2nc(C3CC3)[nH]c2c1  O     1542.0

### OCc1ccc2nc(CO)[nH]c2c1

ion formed                 atom  deprotonation enthalpy (kJ/mol)
OCc1ccc2nc(CO)[n-]c2c1     N     1383.4
[O-]Cc1nc2ccc(CO)cc2[nH]1  O     1474.1
[O-]Cc1ccc2nc(CO)[nH]c2c1  O     1524.6